Calculated enthalpies of isomers of C12H15NO2 (gas phase, 298.15 K, ±0.2 kcal/mol):

isomer	ΔH relative to the lowest isomer listed (kcal/mol)
Cc1ccc(C[C@H](O)[C@H](O)CC#N)cc1	0.5
Cc1ccc(C[C@H](O)[C@@H](O)CC#N)cc1	0.0